## Calculated enthalpies of isomers (isolated molecules, 298.15 K, machine-learned potential, ±0.2 kcal/mol)

### C10H18N2S

isomer: enthalpy above the lowest of these (kcal/mol)
C1C[C@@]23NCSCC[C@H]2CC[C@@H]3N1: 22.7
C1C[C@@]23NCSCC[C@@H]2CC[C@H]3N1: 2.1
C1C[C@@]23NCSCC[C@@H]2CC[C@@H]3N1: 15.4
C1C[C@@]23NCSCC[C@H]2CC[C@H]3N1: 0.0

### C14H19NO2

C=C[C@@H](OC/C=C/CN)c1ccc(OC)cc1: 0.0
C=C[C@@H](OC/C=C\CN)c1ccc(OC)cc1: 1.0

### C9H15NO3

C=CCC/C(=N\CC(=O)OC)OC: 0.0
C=CCC/C(=N/CC(=O)OC)OC: 3.9

### C9H10F2O

C#CCC(=C)CO/C=C/C(F)F: 0.0
C#CCC(=C)CO/C=C\C(F)F: 1.6